**Vibrations of CS[C@H]1C=C1P(C)C, C6H11PS (calculated, gas phase, harmonic)**

Frequencies (harmonic, cm-1): 26, 65, 89, 124, 147, 181, 189, 198, 243, 254, 352, 379, 465, 558, 687, 691, 731, 735, 756, 831, 885, 918, 925, 970, 972, 984, 993, 1042, 1153, 1294, 1316, 1330, 1354, 1464, 1467, 1474, 1476, 1482, 1490, 1727, 3034, 3037, 3043, 3076, 3126, 3127, 3129, 3132, 3135, 3143, 3280
Zero-point energy: 95.3 kcal/mol
Entropy at 298.15 K (vibrations below 60 cm^-1 counted as 60): 440.1 J/(mol K)
Rotational constants (GHz): 2.441, 0.857, 0.719